## Bridge cut from different solids and heated, 1.5 ps at each temperature, computed

{"cut from": "germanium", "atoms": "Ge46H64", "300 K": "holds its shape", "700 K": "holds its shape", "1100 K": "holds its shape", "1600 K": "holds its shape", "2200 K": "holds its shape"}
{"cut from": "gallium nitride", "atoms": "Ga18N18", "300 K": "loses a piece", "700 K": "loses a piece", "1100 K": "loses a piece", "1600 K": "loses a piece", "2200 K": "loses a piece"}
{"cut from": "silicon", "atoms": "H32Si20", "300 K": "bends but holds", "700 K": "bends but holds", "1100 K": "bends but holds", "1600 K": "bends but holds", "2200 K": "bends but holds"}
{"cut from": "table salt", "atoms": "Na25Cl25", "300 K": "bends but holds", "700 K": "bends but holds", "1100 K": "rearranges", "1600 K": "loses its order", "2200 K": "loses its order"}
{"cut from": "silicon carbide", "atoms": "C17H54Si19", "300 K": "holds its shape", "700 K": "holds its shape", "1100 K": "holds its shape", "1600 K": "holds its shape", "2200 K": "holds its shape"}
{"cut from": "calcium oxide", "atoms": "Ca28O28", "300 K": "bends but holds", "700 K": "bends but holds", "1100 K": "bends but holds", "1600 K": "holds its shape", "2200 K": "bends but holds"}
{"cut from": "magnesium oxide", "atoms": "Mg17O17", "300 K": "bends but holds", "700 K": "bends but holds", "1100 K": "folds up", "1600 K": "bends but holds", "2200 K": "rearranges"}
{"cut from": "lithium fluoride", "atoms": "Li25F25", "300 K": "bends but holds", "700 K": "bends but holds", "1100 K": "rearranges", "1600 K": "loses its order", "2200 K": "loses its order"}
{"cut from": "gold", "atoms": "Au48", "300 K": "loses its shape without heat", "700 K": "loses its shape without heat", "1100 K": "loses its shape without heat", "1600 K": "loses its shape without heat", "2200 K": "loses its shape without heat"}
{"cut from": "copper", "atoms": "Cu44", "300 K": "loses its shape without heat", "700 K": "loses its shape without heat", "1100 K": "loses its shape without heat", "1600 K": "loses its shape without heat", "2200 K": "loses its shape without heat"}
{"cut from": "potassium bromide", "atoms": "K16Br16", "300 K": "loses its shape without heat", "700 K": "loses its shape without heat", "1100 K": "loses its shape without heat", "1600 K": "loses its shape without heat", "2200 K": "loses its shape without heat"}
{"cut from": "silver chloride", "atoms": "Ag20Cl20", "300 K": "loses its shape without heat", "700 K": "loses its shape without heat", "1100 K": "loses its shape without heat", "1600 K": "loses its shape without heat", "2200 K": "loses its shape without heat"}
{"cut from": "zinc oxide", "atoms": "Zn13O13", "300 K": "loses its shape without heat", "700 K": "loses its shape without heat", "1100 K": "loses its shape without heat", "1600 K": "loses its shape without heat", "2200 K": "loses its shape without heat"}
{"cut from": "zinc sulfide", "atoms": "Zn14S14", "300 K": "loses its shape without heat", "700 K": "loses its shape without heat", "1100 K": "loses its shape without heat", "1600 K": "loses its shape without heat", "2200 K": "loses its shape without heat"}
{"cut from": "silver", "atoms": "Ag56", "300 K": "loses its shape without heat", "700 K": "loses its shape without heat", "1100 K": "loses its shape without heat", "1600 K": "loses its shape without heat", "2200 K": "loses its shape without heat"}
{"cut from": "diamond", "atoms": "C29H48", "300 K": "holds its shape", "700 K": "holds its shape", "1100 K": "bends but holds", "1600 K": "folds up", "2200 K": "folds up"}
{"cut from": "copper chloride", "atoms": "Cu17Cl17", "300 K": "loses its shape without heat", "700 K": "loses its shape without heat", "1100 K": "loses its shape without heat", "1600 K": "loses its shape without heat", "2200 K": "loses its shape without heat"}

* * *

## Six-legged bug cut from calcium oxide, Ca25O25

Root-mean-square spreads of the atoms along three axes (Å): as cut 4.2 × 3.6 × 1.7, relaxed 3.6 × 2.4 × 2.2

Energy released: 47.6 eV, ±2%